Reaction energies (computed, isolated molecules, 298.15 K, from a machine-learned potential, ±0.03 eV)

reaction,type,heat of reaction (eV)
CC(=O)CCSSCN(C)C + hydroxylamine (NO) → CC(CCSSCN(C)C)=NO + water (O),oxime formation,-0.461
CC(=O)CCSSCN(C)C + water (O) → CN(C)CSSCCC(C)(O)O,hydration of the carbonyl group,-0.321
CC(=O)CCSSCN(C)C + hydrogen ([H][H]) → CC(O)CCSSCN(C)C,hydrogenation of the C=O bond,-0.597
CC(=O)CCSSCN(C)C + methanol (CO) → COC(C)(O)CCSSCN(C)C,addition of methanol to the carbonyl group,-0.396
CC(=O)CCSSCc1ccc(Cl)cc1 + methylamine (CN) → CN=C(C)CCSSCc1ccc(Cl)cc1 + water (O),imine formation with methylamine,-0.007
CC(=O)CCSSCc1ccc(Cl)cc1 + chlorine (ClCl) → CC(=O)CC(Cl)SSCc1ccc(Cl)cc1 + hydrogen chloride (Cl),chlorination of a saturated carbon,-1.150
CC(=O)CCSSCc1ccc(Cl)cc1 + hydrogen cyanide (C#N) → CC(O)(C#N)CCSSCc1ccc(Cl)cc1,addition of hydrogen cyanide to the carbonyl group,-0.424
CC(=O)CCSSCc1ccc(Cl)cc1 + methane (C) → ethane (CC) + O=CCCSSCc1ccc(Cl)cc1,exchange of groups with methane,0.491
CC(=O)CSSCC1CO1 + chlorine (ClCl) → O=C(CCl)CSSCC1CO1 + hydrogen chloride (Cl),chlorination of a saturated carbon,-1.097
CC(=O)CSSCC1CO1 + hydrogen ([H][H]) → CC(=O)CS + SCC1CO1,cleavage of the disulfide with hydrogen,-0.168
CC(=O)CSSCC1CO1 + water (O) → CC(=O)CSSCC(O)CO,opening of the epoxide with water,-1.046
CC(=O)CSSCC1CO1 + hydroxylamine (NO) → CC(CSSCC1CO1)=NO + water (O),oxime formation,-0.505
CC(=O)CSSCCF + hydrogen ([H][H]) → CC(=O)CS + FCCS,cleavage of the disulfide with hydrogen,-0.221
CC(=O)CSSCCF + methanol (CO) → COC(C)(O)CSSCCF,addition of methanol to the carbonyl group,-0.441
CC(=O)CSSCCF + hydrogen ([H][H]) → CC(O)CSSCCF,hydrogenation of the C=O bond,-0.714
CC(=O)CSSCCF + chlorine (ClCl) → CC(=O)C(Cl)SSCCF + hydrogen chloride (Cl),chlorination of a saturated carbon,-1.107
CC(=O)CSSCc1ccccc1 + chlorine (ClCl) → CC(=O)CSSC(Cl)c1ccccc1 + hydrogen chloride (Cl),chlorination of a saturated carbon,-1.172
CC(=O)CSSCc1ccccc1 + hydrogen ([H][H]) → CC(=O)CS + SCc1ccccc1,cleavage of the disulfide with hydrogen,-0.081
CC(=O)CSSCc1ccccc1 + nitric acid (O[N+](=O)[O-]) → CC(=O)CSSCc1cccc([N+](=O)[O-])c1 + water (O),nitration of the aromatic ring with nitric acid,-1.319
CC(=O)CSSCc1ccccc1 + water (O) → CC(O)(O)CSSCc1ccccc1,hydration of the carbonyl group,-0.254
CC(=O)NCSSCN + water (O) → acetic acid (CC(=O)O) + NCSSCN,hydrolysis of the C(=O)-N bond,0.195
CC(=O)NCSSCN + chlorine (ClCl) → NCSSCNC(=O)CCl + hydrogen chloride (Cl),chlorination of a saturated carbon,-1.206
CC(=O)NCSSCN + hydrogen ([H][H]) → CC(=O)NCS + NCS,cleavage of the disulfide with hydrogen,-0.136
CC(=O)NCSSCN + methane (C) → ethane (CC) + NCSSCNC=O,exchange of groups with methane,0.427
CC(=O)OCSSCBr + methane (C) → ethane (CC) + O=COCSSCBr,exchange of groups with methane,0.455
CC(=O)OCSSCBr + water (O) → acetic acid (CC(=O)O) + OCSSCBr,hydrolysis of the C(=O)-O bond,0.036
CC(=O)OCSSCBr + ammonia (N) → CC(=O)OCSSCN + hydrogen bromide (Br),exchange of bromine for amino,0.000
CC(=O)OCSSCBr + chlorine (ClCl) → O=C(CCl)OCSSCBr + hydrogen chloride (Cl),chlorination of a saturated carbon,-0.944
CC(C)(C)CSSCC(C)(C)C + methane (C) → ethane (CC) + CC(C)CSSCC(C)(C)C,exchange of groups with methane,0.178
CC(C)(C)CSSCC(C)(C)C + chlorine (ClCl) → CC(C)(C)CSSC(Cl)C(C)(C)C + hydrogen chloride (Cl),chlorination of a saturated carbon,-1.277
CC(C)(C)CSSCC(C)(C)C + chlorine (ClCl) → CC(C)(C)CSSCC(C)(C)CCl + hydrogen chloride (Cl),chlorination of a saturated carbon,-1.248
CC(C)(C)CSSCC(C)(C)C + hydrogen ([H][H]) → 2 CC(C)(C)CS,cleavage of the disulfide with hydrogen,-0.230
CC(C)(C)CSSCS(C)(=O)=O + chlorine (ClCl) → CC(C)(CCl)CSSCS(C)(=O)=O + hydrogen chloride (Cl),chlorination of a saturated carbon,-1.220
CC(C)(C)CSSCS(C)(=O)=O + chlorine (ClCl) → CC(C)(C)CSSC(Cl)S(C)(=O)=O + hydrogen chloride (Cl),chlorination of a saturated carbon,-1.031
CC(C)(C)CSSCS(C)(=O)=O + methane (C) → ethane (CC) + CC(C)CSSCS(C)(=O)=O,exchange of groups with methane,0.186
CC(C)(C)CSSCS(C)(=O)=O + methane (C) → neopentane (CC(C)(C)C) + CSSCS(C)(=O)=O,exchange of groups with methane,0.145
CC(C)(C)CSSCc1ccc([N+](=O)[O-])cc1 + chlorine (ClCl) → CC(C)(CCl)CSSCc1ccc([N+](=O)[O-])cc1 + hydrogen chloride (Cl),chlorination of a saturated carbon,-1.261
CC(C)(C)CSSCc1ccc([N+](=O)[O-])cc1 + chlorine (ClCl) → CC(C)(C)C(Cl)SSCc1ccc([N+](=O)[O-])cc1 + hydrogen chloride (Cl),chlorination of a saturated carbon,-1.229
CC(C)(C)CSSCc1ccc([N+](=O)[O-])cc1 + methane (C) → isobutane (CC(C)C) + CCSSCc1ccc([N+](=O)[O-])cc1,exchange of groups with methane,0.220
CC(C)(C)CSSCc1ccc([N+](=O)[O-])cc1 + nitric acid (O[N+](=O)[O-]) → CC(C)(C)CSSCc1ccc([N+](=O)[O-])cc1[N+](=O)[O-] + water (O),nitration of the aromatic ring with nitric acid,-1.091
CC(C)CSSCC(=O)O + methane (C) → propane (CCC) + CCSSCC(=O)O,exchange of groups with methane,0.212
CC(C)CSSCC(=O)O + chlorine (ClCl) → CC(CCl)CSSCC(=O)O + hydrogen chloride (Cl),chlorination of a saturated carbon,-1.273
CC(C)CSSCC(=O)O + chlorine (ClCl) → CC(C)C(Cl)SSCC(=O)O + hydrogen chloride (Cl),chlorination of a saturated carbon,-1.204
CC(C)CSSCC(=O)O + methanol (CO) → COC(=O)CSSCC(C)C + water (O),esterification with methanol,-0.185
CCCSSCC(=O)O + methane (C) → propane (CCC) + CSSCC(=O)O,exchange of groups with methane,0.182
CCCSSCC(=O)O + methylamine (CN) → CCCSSCC(=O)NC + water (O),condensation of the acid with methylamine,-0.394
CCCSSCC(=O)O → CCCSSC + carbon dioxide (O=C=O),loss of carbon dioxide,-0.355
CCCSSCC(=O)O + chlorine (ClCl) → CC(Cl)CSSCC(=O)O + hydrogen chloride (Cl),chlorination of a saturated carbon,-1.350